## Calculated conformers of CCOCc1ccccc1 (gas phase, atoms numbered as in the SMILES, hydrogens last, ±0.1 kcal/mol)

conformer	shape	relative energy (kcal/mol)
1	C1-C2-O3-C4 -178°; C2-O3-C4-C5 70°; O3-C4-C5-C6 -135°	0.00
2	C1-C2-O3-C4 -180°; C2-O3-C4-C5 -180°; O3-C4-C5-C6 34°	0.57
3	C1-C2-O3-C4 -180°; C2-O3-C4-C5 180°; O3-C4-C5-C6 90°	0.79
4	C1-C2-O3-C4 73°; C2-O3-C4-C5 66°; O3-C4-C5-C6 43°	1.24
5	C1-C2-O3-C4 77°; C2-O3-C4-C5 180°; O3-C4-C5-C6 -144°	1.99